Isomers, computed (isolated molecules, 298.15 K)

C15H11N3O2 (±4 kJ/mol)

isomer: relative enthalpy (kJ/mol)
CC(=O)c1ccncc1Oc1ccc2cnncc2c1: 0
O=C(c1ccccc1)c1onnc1Cc1ccccn1: 38
O/N=C/c1nncc2cc(Oc3ccccc3)ccc12: 117
C#Cc1ccc(/C=N/O)cc1Oc1cc(C)cn1C#N: 303

C16H24Si (±3 kJ/mol)

Cc1ccc([C@@H]2C=CCC[C@H]2[Si](C)(C)C)cc1: 0
C=C[C@H](C[C@H](C=C)[Si](C)(C)C)c1ccccc1: 91

C8H12O3S (±0.9 kJ/mol)

CS[C@@H]1CCC(=O)[C@@H](C(=O)O)C1: 0
CS[C@@H]1CCC(=O)[C@H](C(=O)O)C1: 4

C13H13NO3S (±1.2 kJ/mol)

C[S@@](=O)/C=C/C=C/C=C/c1ccc([N+](=O)[O-])cc1: 0
C[S@@](=O)/C=C/C=C\C=C\c1ccc([N+](=O)[O-])cc1: 5
C[S@@](=O)\C=C/C=C/C=C/c1ccc([N+](=O)[O-])cc1: 9
C[S@@](=O)/C=C/C=C/C=C\c1ccc([N+](=O)[O-])cc1: 11

C5H9NO2 (±0.8 kJ/mol)

C=C[C@@H](O)O/C=C\N: 0
C=C[C@@H](O)O/C=C/N: 15

C14H26ClN5Si (±1.3 kJ/mol)

C[C@@H](c1nnn([Si](C)(C)[C@H](N)Cl)n1)[C@@]12CCCC[C@@H]1CC2: 0
C[C@@H](c1nnn([Si](C)(C)[C@@H](N)Cl)n1)[C@@]12CCCC[C@@H]1CC2: 1
C[C@@H](c1nnn([Si](C)(C)[C@@H](N)Cl)n1)[C@]12CCCC[C@H]1CC2: 6
C[C@@H](c1nnn([Si](C)(C)[C@@H](N)Cl)n1)[C@]12CCCC[C@@H]1CC2: 53

C7H11NO (±1.7 kJ/mol)

C=C[C@@H]1CCN(C=O)C1: 0
C=CN1CC[C@@H](C=O)C1: 62
N#CCCOCC1CC1: 107
C#C[C@@H]1CCC[C@@H](O)N1: 117
C#CN1CCC(O)CC1: 159
C#C[C@@H]1CCN(CO)C1: 167
C#CN1CC[C@@H](CO)C1: 184
C#CN1CCO[C@@H](C)C1: 189
C#C[C@@H]1CN(C)CCO1: 202
C#CN1CC[C@@H](OC)C1: 222
C#CC1CCN(O)CC1: 255
C#C[C@@H]1CCN(OC)C1: 316

C8H14NOP (±2 kJ/mol)

CP(C)c1ccc(CCO)[nH]1: 0
COCc1ccc(P(C)C)[nH]1: 48
CN(C)c1ccc(P(C)C)o1: 74